## Proton affinities (calculated, gas phase, 298.15 K, machine-learned potential, ±2 kJ/mol)

### C=Cc1coc(SC)n1

| ion formed | atom | proton affinity (kJ/mol) |
| --- | --- | --- |
| C=Cc1coc(SC)[nH+]1 | N | 915.7 |
| C=Cc1coc([SH+]C)n1 | S | 781.0 |

### CC(=CN)C1CC1

| ion formed | atom | proton affinity (kJ/mol) |
| --- | --- | --- |
| CC(=C[NH3+])C1CC1 | N | 907.9 |

### C=CC=CC(=O)C(C)=O

| ion formed | atom | proton affinity (kJ/mol) |
| --- | --- | --- |
| C=CC=CC(=[OH+])C(C)=O | O | 856.4 |
| C=CC=CC(=O)C(C)=[OH+] | O | 825.8 |